Geometry, calculated (isolated molecules, Å, at the energy minimum):

C[S@](=O)[C@@H]1CC[C@H]([N+](=O)[O-])C1=O, C6H9NO4S:

Rotational constants (GHz): 1.354, 0.652, 0.613

21
C[S@](=O)[C@@H]1CC[C@H]([N+](=O)[O-])C1=O C6H9NO4S
C 1.638 -1.364 1.558
S 0.011 -1.912 1.045
O 0.141 -2.423 -0.337
C -0.865 -0.264 0.970
C -1.832 -0.306 -0.214
C -0.993 0.219 -1.390
C -0.203 1.362 -0.771
N 1.113 1.596 -1.426
O 1.280 2.654 -2.007
O 1.933 0.693 -1.336
C 0.020 0.929 0.687
O 0.750 1.487 1.463
H 2.090 -0.784 0.757
H 2.205 -2.273 1.739
H 1.555 -0.774 2.469
H -1.327 -0.167 1.951
H -2.207 -1.307 -0.416
H -2.681 0.349 -0.014
H -0.304 -0.565 -1.700
H -1.595 0.537 -2.236
H -0.728 2.314 -0.793

C[S@](=O)[C@@H]1CC[C@@H]([N+](=O)[O-])C1=O, C6H9NO4S:

Rotational constants (GHz): 1.747, 0.561, 0.515

21
C[S@](=O)[C@@H]1CC[C@@H]([N+](=O)[O-])C1=O C6H9NO4S
C 2.636 -0.931 1.256
S 1.076 -1.682 0.798
O 1.150 -1.989 -0.653
C 0.005 -0.206 0.957
C -1.427 -0.594 0.582
C -1.506 -0.392 -0.942
C -0.579 0.779 -1.252
N -1.335 2.068 -1.236
O -1.420 2.700 -2.271
O -1.837 2.384 -0.164
C 0.413 0.829 -0.077
O 1.351 1.577 -0.012
H 2.862 -0.104 0.588
H 3.377 -1.720 1.160
H 2.580 -0.594 2.290
H 0.133 0.173 1.969
H -2.120 0.072 1.091
H -1.663 -1.619 0.864
H -2.521 -0.213 -1.289
H -1.106 -1.265 -1.451
H -0.069 0.727 -2.207

C[S@](=O)[C@H]1CC[C@@H](c2ccc(Cl)cc2)C1=O, C12H13ClO2S:

Rotational constants (GHz): 0.982, 0.196, 0.185

29
C[S@](=O)[C@H]1CC[C@@H](c2ccc(Cl)cc2)C1=O C12H13ClO2S
C -2.957 2.355 0.680
S -1.237 2.264 1.170
O -0.843 3.601 1.668
C -0.570 2.128 -0.541
C 0.927 2.409 -0.501
C 1.544 1.059 -0.123
C 0.709 0.031 -0.898
C 0.722 -1.372 -0.368
C 1.244 -2.420 -1.120
C 1.282 -3.716 -0.617
C 0.785 -3.960 0.654
Cl 0.832 -5.567 1.295
C 0.248 -2.934 1.422
C 0.220 -1.647 0.906
C -0.684 0.665 -0.950
O -1.709 0.101 -1.241
H -3.201 1.478 0.084
H -3.548 2.384 1.593
H -3.093 3.274 0.112
H -1.159 2.794 -1.170
H 1.258 2.712 -1.496
H 1.169 3.210 0.195
H 1.435 0.883 0.949
H 2.603 0.993 -0.361
H 1.049 0.023 -1.940
H 1.628 -2.226 -2.113
H 1.691 -4.527 -1.201
H -0.142 -3.147 2.407
H -0.202 -0.849 1.505